Conformers of CCC(=O)C(=O)Br (calculated, gas phase, atoms numbered as in the SMILES, hydrogens last, machine-learned potential, ±0.004 eV)

conformer	shape	energy above the lowest (eV)
1	C1-C2-C3-O4 -1°; C2-C3-C5-O6 0°	0.000
2	C1-C2-C3-O4 102°; C2-C3-C5-O6 -8°	0.041